Tautomeric equilibria (computed, gas phase, 298.15 K, ±1 to 3 kJ/mol):

| tautomer A | tautomer B | ΔH (A to B) (kJ/mol) | ΔG (A to B) (kJ/mol) | B at equilibrium (%) |
| --- | --- | --- | --- | --- |
| CCN1CCC(C(N)=O)C1 | CCN1CCC(C(=N)O)C1 | 55.6 | 56.1 | <1 |
| CCN1CCC(C(N)=O)C1 | CCN1CCC(=C(N)O)C1 | 104.5 | 102.0 | <1 |
| CNC(=O)NCC(C)C | CNC(O)=NCC(C)C | 69.8 | 70.4 | <1 |
| CNC(=O)NCC(C)C | CN=C(O)NCC(C)C | 71.4 | 71.7 | <1 |
| C=CC(NC=Cc1ccncc1)C(C)C | C=CC(N=CCc1ccncc1)C(C)C | -3.5 | -3.5 | 81 |
| C=CC(NC=Cc1ccncc1)C(C)C | C=CC(N=CC=C1C=CNC=C1)C(C)C | 54.3 | 53.1 | <1 |
| CC(=O)c1ccc2cc(C(F)(F)F)oc2c1 | C=C(O)c1ccc2cc(C(F)(F)F)oc2c1 | 50.2 | 51.7 | <1 |
| COC(=O)C1CN(C(F)(F)F)CCO1 | COC(O)=C1CN(C(F)(F)F)CCO1 | 102.7 | 100.6 | <1 |
| CC(CCC(N)=O)C(=O)O | CC(CCC(=N)O)=C(O)O | 147.0 | 146.7 | <1 |
| CC(CCC(N)=O)C(=O)O | CC(CCC(=N)O)C(=O)O | 54.7 | 54.0 | <1 |
| CC(CCC(N)=O)C(=O)O | CC(CC=C(N)O)C(=O)O | 88.1 | 89.6 | <1 |
| CC(CCC(N)=O)C(=O)O | CC(CC=C(N)O)=C(O)O | 198.4 | 196.7 | <1 |
| CC#CCC(=O)OC(C)C[SiH3] | CC#CC=C(O)OC(C)C[SiH3] | 76.7 | 77.2 | <1 |
| CC(=O)OCNCO | C=C(O)OCNCO | 111.5 | 117.1 | <1 |
| C#CC(NC(=O)c1ccccc1)OC(C)=O | C#CC(N=C(O)c1ccccc1)OC(=C)O | 163.0 | 167.0 | <1 |
| C#CC(NC(=O)c1ccccc1)OC(C)=O | C#CC(NC(=O)c1ccccc1)OC(=C)O | 100.1 | 104.8 | <1 |
| C#CC(NC(=O)c1ccccc1)OC(C)=O | C#CC(N=C(O)c1ccccc1)OC(C)=O | 45.8 | 48.3 | <1 |
| CC(=O)C1CCCCC1N | C=C(O)C1CCCCC1N | 44.3 | 49.6 | <1 |
| CC(=O)C1CCCCC1N | CC(O)=C1CCCCC1N | 41.2 | 44.3 | <1 |
| CC(S)N=O | C=C(S)NO | -10.4 | -8.4 | 97 |
| CC(S)N=O | CC(=S)NO | -81.5 | -79.6 | >99 |
| CC(S)N=O | CC(S)=NO | -86.6 | -85.0 | >99 |